# Isomers, calculated (isolated molecules, 298.15 K)

## C12H20BN5O4 (±0.014 eV)

isomer: enthalpy above the lowest of these (eV)
- NC(=O)c1nn[nH]c1COB(O)[C@@H]1CNC[C@H]2COCC[C@H]21: 0.000
- NC(=O)c1nn[nH]c1COB(O)[C@@H]1CNC[C@@H]2COCC[C@H]21: 0.172
- NC(=O)c1nn[nH]c1COB(O)[C@@H]1CNC[C@H]2COCC[C@@H]21: 0.280
- NC(=O)c1nn[nH]c1COB(O)[C@@H]1CNC[C@@H]2COCC[C@@H]21: 0.580

## C13H19N5O3S (±0.014 eV)

- N#CN1NC[C@@H](C(=O)N[C@@H]2NCC[C@H]3SCC[C@@H]23)[C@H]1C(=O)O: 0.000
- N#CN1NC[C@@H](C(=O)N[C@@H]2NCC[C@H]3SCC[C@H]23)[C@@H]1C(=O)O: 0.044
- N#CN1NC[C@@H](C(=O)N[C@@H]2NCC[C@H]3SCC[C@@H]23)[C@@H]1C(=O)O: 0.069
- N#CN1NC[C@@H](C(=O)N[C@@H]2NCC[C@@H]3SCC[C@@H]23)[C@H]1C(=O)O: 0.206

## C6H7FO (±0.008 eV)

- C#C[C@@H]1CO[C@@H](F)C1: 0.000
- C#C[C@@H]1CO[C@H](F)C1: 0.034

## C16H26ClF2NO3S (±0.015 eV)

- COC(=O)[C@@H]1SCCCC[C@H]1CC[C@@]1(OC(F)F)C[C@@H](Cl)C[C@H]1N: 0.000
- COC(=O)[C@@H]1SCCCC[C@@H]1CC[C@]1(OC(F)F)C[C@H](Cl)C[C@H]1N: 0.017
- COC(=O)[C@@H]1SCCCC[C@H]1CC[C@@]1(OC(F)F)C[C@H](Cl)C[C@@H]1N: 0.027
- COC(=O)[C@@H]1SCCCC[C@@H]1CC[C@@]1(OC(F)F)C[C@H](Cl)C[C@@H]1N: 0.095

## C4H6BrClOS (±0.016 eV)

- S=C(CCCl)OCBr: 0.000
- S=C(CBr)OCCCl: 0.006

## C7H13FN2O (±0.009 eV)

- CC(=O)[C@@]1(C)NCC[C@H](F)N1: 0.000
- CC(=O)[C@@]1(C)NCC[C@@H](F)N1: 0.095

## C12H18N2S (±0.011 eV)

- c1snc2c1CN[C@@H]1CCCCCC[C@H]21: 0.000
- c1snc2c1CN[C@@H]1CCCCCC[C@@H]21: 0.008

## C6H13NO2 (±0.008 eV)

- CC[C@@H](O)[C@H]1CNCO1: 0.000
- CC[C@@H](O)[C@@H]1CNCO1: 0.008